# Bond dissociation enthalpy by substituent (calculated, isolated molecules, 298.15 K, from a machine-learned potential, ±2 kJ/mol)

{"substituent": "formyl", "molecule": "CN(CC(=O)O)C(=O)CC=O", "product": "C[N]CC(=O)O + O=[C]CC=O", "bond_dissociation_enthalpy_kj_per_mol": 385}
{"substituent": "carbamoyl", "molecule": "CN(CC(=O)O)C(=O)CC(N)=O", "product": "C[N]CC(=O)O + NC(=O)C[C]=O", "bond_dissociation_enthalpy_kj_per_mol": 390}
{"substituent": "mercapto", "molecule": "CN(CC(=O)O)C(=O)CS", "product": "C[N]CC(=O)O + O=[C]CS", "bond_dissociation_enthalpy_kj_per_mol": 378}
{"substituent": "dimethylamino", "molecule": "CN(C)CC(=O)N(C)CC(=O)O", "product": "CN(C)C[C]=O + C[N]CC(=O)O", "bond_dissociation_enthalpy_kj_per_mol": 378}
{"substituent": "trifluoromethyl", "molecule": "CN(CC(=O)O)C(=O)CC(F)(F)F", "product": "C[N]CC(=O)O + O=[C]CC(F)(F)F", "bond_dissociation_enthalpy_kj_per_mol": 381}
{"substituent": "methoxycarbonyl", "molecule": "COC(=O)CC(=O)N(C)CC(=O)O", "product": "COC(=O)C[C]=O + C[N]CC(=O)O", "bond_dissociation_enthalpy_kj_per_mol": 385}
{"substituent": "ethyl", "molecule": "CCCC(=O)N(C)CC(=O)O", "product": "CCC[C]=O + C[N]CC(=O)O", "bond_dissociation_enthalpy_kj_per_mol": 379}
{"substituent": "hydroxymethyl", "molecule": "CN(CC(=O)O)C(=O)CCO", "product": "C[N]CC(=O)O + O=[C]CCO", "bond_dissociation_enthalpy_kj_per_mol": 389}
{"substituent": "amino", "molecule": "CN(CC(=O)O)C(=O)CN", "product": "C[N]CC(=O)O + NC[C]=O", "bond_dissociation_enthalpy_kj_per_mol": 378}
{"substituent": "chloro", "molecule": "CN(CC(=O)O)C(=O)CCl", "product": "C[N]CC(=O)O + O=[C]CCl", "bond_dissociation_enthalpy_kj_per_mol": 378}
{"substituent": "acetyl", "molecule": "CC(=O)CC(=O)N(C)CC(=O)O", "product": "CC(=O)C[C]=O + C[N]CC(=O)O", "bond_dissociation_enthalpy_kj_per_mol": 390}
{"substituent": "bromo", "molecule": "CN(CC(=O)O)C(=O)CBr", "product": "C[N]CC(=O)O + O=[C]CBr", "bond_dissociation_enthalpy_kj_per_mol": 377}